Geometry (computed, isolated molecules, Å, at the energy minimum)

12
C4H6F2
C -0.4564 -1.4816 -0.2152
C -0.0986 -0.2125 -0.0268
H -1.4900 -1.7890 -0.1489
C 1.3468 0.1473 -0.1325
H -0.9818 1.6812 -0.4732
H 1.9872 -0.7010 -0.3668
H 0.2775 -2.2431 -0.4398
C -1.0434 0.9040 0.2874
H -2.0656 0.5376 0.3327
F 1.7849 0.6996 1.0338
F 1.5302 1.0956 -1.0937
H -0.7907 1.3619 1.2428

Structure: C=C(C)C(F)F

21
C9H12
H 3.1531 -2.6607 0.5262
H -1.7381 -2.5833 0.7409
H -0.9366 3.8941 0.3748
C -1.9357 -1.8893 -0.0761
H 3.0746 -2.5116 -1.2282
C -1.4237 2.9313 0.3128
H -2.5175 0.6401 0.1566
C 0.7867 1.8439 0.1183
C -1.4390 0.5354 0.1031
H -1.8082 -2.4421 -1.0068
C -0.9779 -0.7279 -0.0204
H 1.1297 2.8740 0.1919
H -2.5038 2.9121 0.3584
C 0.4002 -1.0969 -0.1080
H 3.5944 -1.1387 -0.2501
H 1.2305 1.2661 0.9277
C 2.9090 -1.9836 -0.2907
H 1.1537 1.4152 -0.8130
C -0.7119 1.7989 0.1810
C 1.5267 -1.5294 -0.1914
H -2.9662 -1.5476 -0.0067

Structure: C=C(C)/C=C(/C)C#CC